Conformers (calculated, isolated molecules, atoms numbered as in the SMILES, hydrogens last, machine-learned potential, ±0.1 kcal/mol)

CC#CCC#CCC

conformer: shape; ΔE (kcal/mol)
- 1: differs in other angles; 0.00
- 2: differs in other angles; 0.04
- 3: differs in other angles; 0.07

CC#CCC#CCCO

conformer: shape | ΔE (kcal/mol)
- 1: C6-C7-C8-O9 59°; C7-C8-O9-H19 -57° | 0.00
- 2: C6-C7-C8-O9 -60°; C7-C8-O9-H19 57° | 0.32
- 3: C6-C7-C8-O9 -61°; C7-C8-O9-H19 54° | 0.40
- 4: C6-C7-C8-O9 -180°; C7-C8-O9-H19 179° | 1.63
- 5: C6-C7-C8-O9 180°; C7-C8-O9-H19 -178° | 1.65

CC#CCCF

conformer: shape; ΔE (kcal/mol)
- 1: C3-C4-C5-F6 180°; 0.00
- 2: C3-C4-C5-F6 -66°; 0.92